## Proton affinities, computed (gas phase, 298.15 K, machine-learned potential, ±0.4 kcal/mol)

### CBC(=O)O

ion formed	atom	proton affinity (kcal/mol)
CBC(O)=[OH+]	O	189.0

### CBC(C)=O

ion formed	atom	proton affinity (kcal/mol)
CBC(C)=[OH+]	O	196.3

### CBC1CO1

ion formed	atom	proton affinity (kcal/mol)
CBC1C[OH+]1	O	190.7